Computed reaction enthalpies from bond strengths (gas phase, 298.15 K, bond dissociation enthalpies in kJ/mol, ±2 kJ/mol)

COc1ccc(NC(=O)O)cc1 + OO → COc1ccc(O)cc1 + O=C(O)NO
Broken: C-N in COc1ccc(NC(=O)O)cc1 467, O-O in OO 210
Formed: C-O in COc1ccc(O)cc1 463, N-O in O=C(O)NO 285
ΔH = 677 - 748 = -71 kJ/mol

CS(=O)(=O)N(C(=O)O)[N+](=O)[O-] + CCl → COC(=O)N([N+](=O)[O-])S(C)(=O)=O + Cl
Broken: O-H in CS(=O)(=O)N(C(=O)O)[N+](=O)[O-] 473, C-Cl in CCl 350
Formed: O-C in COC(=O)N([N+](=O)[O-])S(C)(=O)=O 380, H-Cl in Cl 431
ΔH = 823 - 811 = 12 kJ/mol

CS(=O)(=O)NC(=O)O + Cl → O=C(O)Cl + CS(N)(=O)=O
Broken: C-N in CS(=O)(=O)NC(=O)O 406, Cl-H in Cl 431
Formed: C-Cl in O=C(O)Cl 352, N-H in CS(N)(=O)=O 443
ΔH = 837 - 795 = 42 kJ/mol